**Geometry, computed (isolated molecules, Å, at the energy minimum)**

C#CCC[C@@H](O)[C@@H](O)CC#N, C8H11NO2:

Rotational constants (GHz): 1.567, 0.711, 0.556

22
C8H11NO2
C -2.856 2.062 0.958
C -1.700 2.167 0.628
C -0.295 2.267 0.230
C 0.281 0.968 -0.343
C 0.196 -0.200 0.629
O -1.109 -0.768 0.686
C 1.110 -1.374 0.295
O 0.942 -2.378 1.273
C 0.848 -1.986 -1.092
C 1.415 -1.202 -2.187
N 1.887 -0.568 -3.031
H -3.877 1.993 1.243
H -0.200 3.062 -0.510
H 0.291 2.572 1.100
H -0.238 0.708 -1.266
H 1.325 1.150 -0.600
H 0.489 0.140 1.629
H -1.736 -0.069 0.899
H 2.148 -1.047 0.354
H -0.003 -2.418 1.457
H 1.306 -2.973 -1.106
H -0.224 -2.105 -1.245

C#CCC[C@@H](O)[C@@H](O)CN, C7H13NO2:

Rotational constants (GHz): 2.501, 0.698, 0.648

23
C7H13NO2
C -0.389 -2.884 2.834
C -0.485 -2.664 1.653
C -0.611 -2.352 0.230
C -0.813 -0.855 -0.017
C 0.428 -0.053 0.340
O 1.514 -0.369 -0.526
C 0.195 1.458 0.354
O 1.431 2.117 0.590
C -0.432 2.006 -0.920
N 0.429 1.714 -2.073
H -0.299 -3.092 3.871
H -1.451 -2.912 -0.182
H 0.288 -2.679 -0.293
H -1.043 -0.702 -1.073
H -1.665 -0.499 0.566
H 0.762 -0.341 1.339
H 1.284 0.037 -1.378
H -0.468 1.696 1.190
H 2.114 1.498 0.307
H -0.602 3.077 -0.779
H -1.402 1.536 -1.083
H -0.039 1.960 -2.934
H 1.254 2.300 -2.015

C#CCC[C@@H](O)[C@H](O)F, C6H9FO2:

Rotational constants (GHz): 3.069, 0.857, 0.788

18
C6H9FO2
C 3.005 0.702 -1.178
C 2.174 1.005 -0.359
C 1.132 1.350 0.607
C -0.259 0.920 0.136
C -0.374 -0.580 -0.017
O -0.227 -1.160 1.276
C -1.727 -0.994 -0.570
O -2.752 -0.736 0.300
F -1.649 -2.369 -0.805
H 3.750 0.444 -1.889
H 1.142 2.426 0.774
H 1.353 0.871 1.561
H -0.486 1.391 -0.821
H -1.005 1.257 0.857
H 0.402 -0.949 -0.692
H -0.100 -2.105 1.160
H -1.958 -0.526 -1.523
H -2.421 -0.945 1.182

C#CCC[C@@H](O)[C@H](O)SC, C7H12O2S:

Rotational constants (GHz): 3.322, 0.434, 0.419

22
C7H12O2S
C -1.920 4.208 -1.317
C -1.756 3.252 -0.601
C -1.528 2.083 0.244
C -0.441 1.170 -0.322
C -0.192 -0.026 0.572
O -1.407 -0.767 0.640
C 0.907 -0.933 0.019
O 0.507 -1.540 -1.176
S 1.298 -2.142 1.333
C 2.414 -3.210 0.409
H -2.073 5.051 -1.942
H -2.455 1.520 0.349
H -1.244 2.417 1.245
H 0.490 1.730 -0.427
H -0.726 0.823 -1.315
H 0.100 0.314 1.572
H -1.274 -1.496 1.255
H 1.809 -0.363 -0.202
H -0.414 -1.797 -1.048
H 2.655 -4.052 1.053
H 1.925 -3.564 -0.494
H 3.327 -2.678 0.155

C#CCC[C@@H](O)[C@@H](O)c1ccc(F)cc1, C12H13FO2:

Rotational constants (GHz): 1.241, 0.287, 0.263

28
C12H13FO2
C -1.715 2.413 -3.705
C -1.399 1.362 -3.201
C -1.006 0.107 -2.559
C -1.094 0.134 -1.029
C -0.212 1.197 -0.388
O -0.779 2.498 -0.489
C -0.027 0.992 1.117
O -1.280 1.054 1.767
C 0.645 -0.314 1.439
C 1.998 -0.478 1.144
C 2.643 -1.684 1.389
C 1.910 -2.720 1.941
F 2.526 -3.889 2.186
C 0.572 -2.589 2.258
C -0.059 -1.375 2.001
H -1.996 3.326 -4.168
H -1.642 -0.692 -2.943
H 0.016 -0.131 -2.859
H -2.124 0.295 -0.712
H -0.788 -0.847 -0.665
H 0.780 1.181 -0.856
H -1.061 2.640 -1.399
H 0.611 1.813 1.464
H -1.708 1.848 1.428
H 2.561 0.347 0.728
H 3.690 -1.825 1.169
H 0.042 -3.421 2.697
H -1.103 -1.242 2.244